# Calculated reaction energies (isolated molecules, 298.15 K, machine-learned potential, ±0.03 eV)

reaction: heat of reaction (eV), Gibbs energy of reaction (eV), log10 K
CCNC(=O)C(N)OC + O → CCN + COC(N)C(=O)O: 0.446, 0.396, -6.7
CCNC(=O)C(N)OC + ClCl → CCNC(=O)C(N)(Cl)OC + Cl: -1.410, -1.358, 23.0
CCNC(=O)C(N)OC + C → CC + CNC(=O)C(N)OC: 0.201, 0.142, -2.4
CCNC(=O)C(N)OC + C → CCNC=O + COC(C)N: 0.334, 0.240, -4.1